Isomers of C10H19N3O2, computed (gas phase, 298.15 K, machine-learned potential, ±0.2 kcal/mol):

isomer,enthalpy above the lowest of these (kcal/mol)
O=C[C@@H]1CN[C@@H]2CCCC[C@@H]2N[C@H]1NO,0.0
O=C[C@@H]1CN[C@@H]2CCCC[C@H]2N[C@H]1NO,0.2
O=C[C@@H]1CN[C@@H]2CCCC[C@H]2N[C@@H]1NO,0.6
O=C[C@@H]1CN[C@@H]2CCCC[C@@H]2N[C@@H]1NO,1.7